## Bonds broken and formed, computed (gas phase, 298.15 K, bond dissociation enthalpies in kJ/mol, ±3 kJ/mol)

CCc1cc2cccc(-c3ccccc3)c2[nH]1 + O (water) → CCc1cc2cccc(O)c2[nH]1 + c1ccccc1 (benzene); broken C-C in CCc1cc2cccc(-c3ccccc3)c2[nH]1 500.4, O-H in O (water) 496.4; formed C-O in CCc1cc2cccc(O)c2[nH]1 467.7, C-H in c1ccccc1 (benzene) 471.0; ΔH 996.8 - 938.7 = 58.1 kJ/mol